Conformers (computed, gas phase, atoms numbered as in the SMILES, hydrogens last, machine-learned potential, ±0.1 kcal/mol):

**O=C(Nc1nnno1)c1cccnc1**

conformer	shape	ΔE (kcal/mol)
1	O1-C2-N3-C4 0°; C2-N3-C4-N5 170°; O1-C2-C9-C10 -21°	0.00
2	O1-C2-N3-C4 1°; C2-N3-C4-N5 -172°; O1-C2-C9-C10 -157°	0.73
3	O1-C2-N3-C4 -149°; C2-N3-C4-N5 172°; O1-C2-C9-C10 34°	1.88
4	O1-C2-N3-C4 -2°; C2-N3-C4-N5 -11°; O1-C2-C9-C10 -22°	2.02
5	O1-C2-N3-C4 -149°; C2-N3-C4-N5 171°; O1-C2-C9-C10 -139°	2.11

**O=C(Nc1nnns1)[C@]12CCCC[C@H]1CCC2**

conformer	shape	ΔE (kcal/mol)
1	O1-C2-N3-C4 -1°; C2-N3-C4-N5 180°; O1-C2-C9-C10 120°; C2 on C9 axial; C17 on C9 equatorial; C15 on C14 axial	0.00
2	O1-C2-N3-C4 -1°; C2-N3-C4-N5 180°; O1-C2-C9-C10 -38°; C2 on C9 axial; C17 on C9 equatorial; C15 on C14 axial	0.36
3	O1-C2-N3-C4 -2°; C2-N3-C4-N5 -178°; O1-C2-C9-C10 -26°; C2 on C9 axial; C17 on C9 equatorial; C15 on C14 axial	0.38

**O=C(Nc1nnns1)[C@]12CCCC[C@@H]1CCC2**

conformer	shape	ΔE (kcal/mol)
1	O1-C2-N3-C4 0°; C2-N3-C4-N5 179°; O1-C2-C9-C10 126°; C2 on C9 axial; C17 on C9 equatorial; C15 on C14 equatorial	0.00
2	O1-C2-N3-C4 -1°; C2-N3-C4-N5 -179°; O1-C2-C9-C10 -42°; C2 on C9 axial; C17 on C9 equatorial; C15 on C14 equatorial	1.52
3	O1-C2-N3-C4 1°; C2-N3-C4-N5 179°; O1-C2-C9-C10 53°; C2 on C9 axial; C17 on C9 equatorial; C15 on C14 equatorial	1.83
4	O1-C2-N3-C4 0°; C2-N3-C4-N5 179°; O1-C2-C9-C10 126°	5.30
5	O1-C2-N3-C4 0°; C2-N3-C4-N5 180°; O1-C2-C9-C10 -38°	6.07

**O=C(Nc1nnns1)[C@H]1C[C@H]2C[C@H]3CCS[C@@H]3[C@@H]2O1**

conformer	shape	ΔE (kcal/mol)
1	O1-C2-N3-C4 0°; C2-N3-C4-N5 -180°; O1-C2-C9-C10 54°	0.00
2	O1-C2-N3-C4 -1°; C2-N3-C4-N5 -179°; O1-C2-C9-C10 54°	0.00
3	O1-C2-N3-C4 2°; C2-N3-C4-N5 178°; O1-C2-C9-C10 -76°	5.07